# Bonds broken and formed (calculated, gas phase, 298.15 K, bond dissociation enthalpies in kJ/mol, machine-learned potential, ±2 kJ/mol)

CC(=O)CC1=CCC1 + methane, C -> CC1=CCC1 + acetone, CC(C)=O: ΔH 6.6 kJ/mol
  broken: C-C in CC(=O)CC1=CCC1 408.8, C-H in methane, C 438.0
  formed: C-C in CC1=CCC1 437.0, C-H in acetone, CC(C)=O 403.2

NC(=O)C=CCBr + water, O -> NC(=O)C=C(O)CBr + hydrogen, [H][H]: ΔH 18.5 kJ/mol
  broken: C-H in NC(=O)C=CCBr 455.1, O-H in water, O 496.4
  formed: C-O in NC(=O)C=C(O)CBr 497.6, H-H in hydrogen, [H][H] 435.4